**Proton affinities (computed, isolated molecules, 298.15 K, from a machine-learned potential, ±2 kJ/mol)**

CSC1C(=O)OCC1Br:

ion formed: atom | proton affinity (kJ/mol)
CSC1C(=[OH+])OCC1Br: O | 829
C[SH+]C1C(=O)OCC1Br: S | 811

CSC1C(=O)OCC1C1CO1:

CSC1C(=[OH+])OCC1C1CO1: O | 849
C[SH+]C1C(=O)OCC1C1CO1: S | 834
CSC1C(=O)OCC1C1C[OH+]1: O | 815
CSC1C(=O)[OH+]CC1C1CO1: O | 768

CSC1C(=O)OCC1[N+](=O)[O-]:

CSC1C(=[OH+])OCC1[N+](=O)[O-]: O | 811
C[SH+]C1C(=O)OCC1[N+](=O)[O-]: S | 790

CSC1C(=O)OCC1c1ccco1:

CSC1C(=[OH+])OCC1c1ccco1: O | 846
C[SH+]C1C(=O)OCC1c1ccco1: S | 832
CSC1C(=O)[OH+]CC1c1ccco1: O | 787